Vibrations, computed (gas phase, harmonic):

**CC(=O)N[C@@]12CCCC[C@]1(C#Cc1csc(C)n1)CC2, C16H20N2OS**

Vibrational wavenumbers, cm⁻¹: 16, 18, 26, 35, 63, 69, 87, 101, 114, 143, 162, 191, 214, 240, 259, 290, 308, 340, 356, 364, 401, 403, 463, 491, 493, 521, 529, 538, 548, 574, 585, 613, 626, 640, 681, 685, 748, 761, 763, 802, 866, 879, 897, 905, 912, 944, 956, 967, 983, 995, 1008, 1032, 1040, 1056, 1061, 1080, 1084, 1100, 1133, 1162, 1182, 1195, 1203, 1211, 1233, 1250, 1267, 1269, 1271, 1306, 1310, 1319, 1335, 1369, 1383, 1388, 1392, 1406, 1414, 1478, 1482, 1483, 1485, 1492, 1494, 1496, 1499, 1500, 1512, 1534, 1541, 1553, 1743, 2290, 3023, 3027, 3028, 3040, 3049, 3053, 3072, 3076, 3080, 3082, 3085, 3116, 3124, 3124, 3136, 3149, 3155, 3160, 3266, 3582
Zero-point energy: 208.8 kcal/mol
Entropy at 298.15 K (vibrations below 60 cm^-1 counted as 60): 611.5 J/(mol K)
Rotational constants (GHz): 0.519, 0.172, 0.144

**OO[C@@H]1CCC[C@@H](O)C1, C6H12O3**

Vibrational wavenumbers, cm⁻¹: 92, 119, 167, 186, 263, 271, 307, 340, 351, 389, 462, 502, 554, 678, 799, 830, 872, 894, 909, 930, 991, 994, 1054, 1068, 1100, 1108, 1143, 1170, 1200, 1272, 1274, 1308, 1329, 1351, 1360, 1364, 1380, 1388, 1409, 1409, 1448, 1479, 1486, 1497, 1509, 3018, 3028, 3032, 3036, 3046, 3048, 3089, 3092, 3098, 3109, 3794, 3839
Zero-point energy: 114.7 kcal/mol
Entropy at 298.15 K (vibrations below 60 cm^-1 counted as 60): 390.0 J/(mol K)
Rotational constants (GHz): 2.756, 1.159, 0.962

**CC(=O)[C@@H]1CCC(=O)[C@H](O)C1, C8H12O3**

Vibrational wavenumbers, cm⁻¹: 43, 72, 116, 141, 151, 170, 285, 312, 327, 368, 404, 446, 450, 488, 600, 602, 612, 702, 758, 837, 888, 904, 944, 972, 982, 1030, 1069, 1095, 1124, 1132, 1145, 1180, 1204, 1258, 1272, 1278, 1314, 1328, 1348, 1359, 1383, 1392, 1412, 1449, 1473, 1479, 1485, 1496, 1510, 1773, 1776, 2979, 3012, 3034, 3043, 3046, 3061, 3101, 3108, 3114, 3125, 3165, 3708
Zero-point energy: 121.3 kcal/mol
Entropy at 298.15 K (vibrations below 60 cm^-1 counted as 60): 430.6 J/(mol K)
Rotational constants (GHz): 2.068, 0.698, 0.582

**Cc1ccc([C@@H]2C(=O)NC(=O)[C@@H]2[SiH3])cc1, C11H13NO2Si**

Vibrational wavenumbers, cm⁻¹: 20, 26, 46, 62, 128, 133, 150, 162, 201, 237, 257, 340, 358, 404, 412, 478, 519, 528, 567, 593, 606, 643, 649, 661, 700, 721, 750, 778, 812, 833, 851, 876, 908, 930, 953, 958, 966, 970, 983, 1010, 1040, 1051, 1065, 1134, 1144, 1186, 1207, 1212, 1220, 1245, 1296, 1305, 1335, 1353, 1362, 1376, 1418, 1446, 1496, 1502, 1558, 1623, 1666, 1792, 1834, 2262, 2275, 2281, 3040, 3042, 3079, 3108, 3129, 3165, 3171, 3183, 3189, 3624
Zero-point energy: 135.2 kcal/mol
Entropy at 298.15 K (vibrations below 60 cm^-1 counted as 60): 506.0 J/(mol K)
Rotational constants (GHz): 1.076, 0.344, 0.299